# Calculated bond strengths (gas phase, 298.15 K, ±0.4 kcal/mol)

## CC([SiH3])C#N

bond,radicals formed,bond dissociation enthalpy (kcal/mol)
C-C,[CH3] + N#C[CH][SiH3],80.2
C-Si,C[CH]C#N + [SiH3],76.6
C-C,C[CH][SiH3] + [C]#N,117.0
C-H,[CH2]C([SiH3])C#N + [H],100.5
C-H,C[C]([SiH3])C#N + [H],89.4
Si-H,CC([SiH2])C#N + [H],92.9

## CCC(C#N)c1cccs1

bond,radicals formed,bond dissociation enthalpy (kcal/mol)
C-C,[CH3] + [CH2]C(C#N)c1cccs1,92.8
C-C,[CH2]C + N#C[CH]c1cccs1,69.2
C-C,CC[CH]c1cccs1 + [C]#N,103.9
C-C,CC[CH]C#N + [c]1cccs1,98.4
C-H,[CH2]CC(C#N)c1cccs1 + [H],102.2
C-H,C[CH]C(C#N)c1cccs1 + [H],100.4
C-H,CC[C](C#N)c1cccs1 + [H],78.3
C-H,CCC(C#N)c1[c]ccs1 + [H],116.4
C-H,CCC(C#N)c1c[c]cs1 + [H],115.7
C-H,CCC(C#N)c1cc[c]s1 + [H],117.8

## CCC([SiH3])C#N

bond,radicals formed,bond dissociation enthalpy (kcal/mol)
C-C,[CH3] + [CH2]C([SiH3])C#N,89.2
C-C,[CH2]C + N#C[CH][SiH3],80.0
C-Si,CC[CH]C#N + [SiH3],77.2
C-C,CC[CH][SiH3] + [C]#N,118.2
C-H,[CH2]CC([SiH3])C#N + [H],102.1
C-H,C[CH]C([SiH3])C#N + [H],97.9
C-H,CC[C]([SiH3])C#N + [H],89.8
Si-H,CCC([SiH2])C#N + [H],92.9